# Geometry and vibrations, calculated (gas phase, Å, at the energy minimum)

## OB(O)N1C[C@@H](Cl)[C@@H](F)[C@@H]2OCC[C@H]21, C7H12BClFNO3

Frequencies (harmonic, cm-1): 38, 70, 78, 116, 138, 182, 194, 225, 253, 271, 320, 330, 374, 389, 443, 464, 495, 523, 578, 596, 634, 656, 685, 735, 832, 866, 916, 948, 956, 963, 979, 1019, 1025, 1049, 1091, 1122, 1137, 1146, 1172, 1194, 1210, 1238, 1251, 1261, 1282, 1289, 1305, 1319, 1342, 1365, 1374, 1383, 1390, 1407, 1420, 1455, 1493, 1504, 1536, 1549, 2955, 2980, 3019, 3046, 3054, 3095, 3100, 3109, 3152, 3155, 3908, 3917
Zero-point energy: 130.2 kcal/mol
Entropy at 298.15 K (vibrations below 60 cm^-1 counted as 60): 476.9 J/(mol K)
Rotational constants (GHz): 0.728, 0.609, 0.379

26
OB(O)N1C[C@@H](Cl)[C@@H](F)[C@@H]2OCC[C@H]21
O 0.328 2.636 -2.044
B 0.860 1.795 -1.090
O 2.204 1.744 -0.792
N -0.045 0.968 -0.385
C -1.473 1.025 -0.640
C -2.069 -0.347 -0.950
Cl -1.482 -0.923 -2.538
C -1.733 -1.354 0.145
F -2.215 -2.602 -0.191
C -0.251 -1.362 0.373
O 0.136 -2.104 1.506
C 1.408 -1.574 1.932
C 1.641 -0.265 1.157
C 0.227 0.052 0.698
H 0.973 3.135 -2.542
H 2.734 2.364 -1.289
H -1.671 1.699 -1.466
H -1.992 1.408 0.249
H -3.149 -0.267 -1.049
H -2.239 -1.047 1.065
H 0.254 -1.720 -0.531
H 2.189 -2.307 1.730
H 1.347 -1.414 3.007
H 2.083 0.513 1.774
H 2.285 -0.426 0.297
H -0.350 0.377 1.577

## OB(O)N1C[C@@H](Cl)[C@@H](F)[C@H]2OCC[C@H]21, C7H12BClFNO3

Frequencies (harmonic, cm-1): 41, 64, 77, 102, 144, 180, 213, 221, 278, 287, 327, 385, 405, 423, 448, 485, 494, 524, 553, 630, 660, 688, 734, 766, 803, 877, 908, 919, 957, 972, 991, 1023, 1030, 1031, 1061, 1099, 1126, 1129, 1152, 1195, 1215, 1233, 1244, 1270, 1287, 1297, 1314, 1317, 1346, 1361, 1375, 1383, 1407, 1413, 1419, 1433, 1493, 1499, 1525, 1532, 2997, 3006, 3045, 3055, 3070, 3076, 3109, 3124, 3137, 3155, 3887, 3912
Zero-point energy: 130.6 kcal/mol
Entropy at 298.15 K (vibrations below 60 cm^-1 counted as 60): 474.1 J/(mol K)
Rotational constants (GHz): 0.823, 0.499, 0.392

26
OB(O)N1C[C@@H](Cl)[C@@H](F)[C@H]2OCC[C@H]21
O -1.717 0.598 -2.851
B -1.165 -0.385 -2.070
O -1.199 -1.674 -2.551
N -0.592 -0.012 -0.829
C -0.665 1.347 -0.321
C 0.728 1.986 -0.293
Cl 0.778 3.249 0.959
C 1.788 0.902 -0.082
F 2.952 1.424 0.434
C 1.300 -0.257 0.749
O 0.855 0.155 2.023
C 0.058 -0.922 2.497
C -0.782 -1.348 1.293
C 0.077 -0.931 0.076
H -2.101 0.230 -3.647
H -0.873 -2.337 -1.946
H -1.335 1.931 -0.943
H -1.053 1.344 0.699
H 0.937 2.498 -1.228
H 2.029 0.497 -1.068
H 2.113 -0.984 0.860
H 0.705 -1.738 2.836
H -0.525 -0.558 3.338
H -1.724 -0.804 1.263
H -1.004 -2.413 1.296
H 0.416 -1.797 -0.492

## CC(=O)OCC(=O)SCOc1ccccc1, C11H12O4S

Frequencies (harmonic, cm-1): 20, 24, 48, 55, 68, 70, 95, 121, 155, 211, 246, 298, 303, 330, 359, 420, 450, 473, 494, 510, 519, 569, 603, 623, 657, 706, 718, 768, 793, 825, 845, 856, 916, 961, 985, 993, 1000, 1015, 1021, 1034, 1045, 1073, 1083, 1107, 1132, 1170, 1199, 1242, 1268, 1283, 1304, 1323, 1358, 1363, 1396, 1413, 1464, 1481, 1487, 1490, 1504, 1534, 1641, 1650, 1763, 1813, 3068, 3074, 3075, 3136, 3144, 3162, 3184, 3185, 3192, 3205, 3212, 3223
Zero-point energy: 135.2 kcal/mol
Entropy at 298.15 K (vibrations below 60 cm^-1 counted as 60): 540.2 J/(mol K)
Rotational constants (GHz): 1.021, 0.230, 0.203

28
CC(=O)OCC(=O)SCOc1ccccc1
C 1.159 -2.658 4.290
C 0.615 -2.797 2.905
O 0.965 -3.593 2.076
O -0.358 -1.881 2.673
C -0.845 -1.887 1.346
C 0.191 -1.343 0.375
O 1.183 -0.761 0.726
S -0.278 -1.644 -1.310
C 0.993 -0.686 -2.192
O 0.441 0.321 -2.993
C -0.092 1.431 -2.386
C -0.898 2.220 -3.203
C -1.463 3.381 -2.699
C -1.235 3.759 -1.378
C -0.431 2.965 -0.573
C 0.148 1.796 -1.067
H 0.348 -2.647 5.013
H 1.841 -3.476 4.493
H 1.686 -1.708 4.365
H -1.144 -2.887 1.035
H -1.707 -1.223 1.333
H 1.696 -0.325 -1.442
H 1.489 -1.364 -2.878
H -1.068 1.907 -4.223
H -2.088 3.989 -3.338
H -1.679 4.662 -0.984
H -0.242 3.248 0.453
H 0.774 1.201 -0.420

## C=C/C=C(/CC(C)=O)C(=O)C#CC, C11H12O2

Frequencies (harmonic, cm-1): 16, 28, 47, 50, 70, 98, 121, 146, 160, 178, 229, 274, 306, 334, 348, 374, 395, 422, 475, 533, 586, 634, 664, 730, 772, 821, 884, 930, 935, 949, 983, 1008, 1024, 1050, 1054, 1058, 1133, 1183, 1207, 1230, 1291, 1327, 1346, 1392, 1404, 1418, 1457, 1466, 1474, 1486, 1487, 1488, 1630, 1660, 1683, 1780, 2294, 3042, 3051, 3052, 3106, 3115, 3128, 3130, 3136, 3147, 3165, 3226, 3248
Zero-point energy: 124.5 kcal/mol
Entropy at 298.15 K (vibrations below 60 cm^-1 counted as 60): 519.7 J/(mol K)
Rotational constants (GHz): 1.071, 0.495, 0.368

25
C=C/C=C(/CC(C)=O)C(=O)C#CC
C 1.727 2.519 -1.925
C 1.323 1.423 -1.267
C 0.236 1.490 -0.311
C -0.324 0.523 0.450
C -1.506 0.828 1.322
C -2.786 0.193 0.783
C -3.731 -0.374 1.804
O -3.018 0.180 -0.404
C 0.048 -0.911 0.502
O -0.668 -1.689 1.117
C 1.252 -1.415 -0.127
C 2.240 -1.928 -0.596
C 3.433 -2.527 -1.178
H 1.257 3.479 -1.756
H 2.530 2.477 -2.646
H 1.802 0.476 -1.456
H -0.205 2.478 -0.214
H -1.674 1.906 1.356
H -1.334 0.479 2.340
H -3.247 -1.228 2.279
H -4.656 -0.684 1.329
H -3.932 0.364 2.581
H 4.113 -2.851 -0.393
H 3.954 -1.815 -1.815
H 3.165 -3.396 -1.776